Computed conformers (gas phase, atoms numbered as in the SMILES, hydrogens last, ±0.4 kJ/mol)

CC(=O)N1CCCCC1

conformer	shape	relative energy (kJ/mol)
1	C1-C2-N4-C5 -176°	0.0
2	C1-C2-N4-C5 0°	19.1

CC(=O)NC1CCN(Br)CC1

conformer	shape	relative energy (kJ/mol)
1	C1-C2-N4-C5 173°; C2-N4-C5-C6 158°; N4 on C5 equatorial; Br9 on N8 equatorial	0.0
2	C1-C2-N4-C5 -180°; C2-N4-C5-C6 75°; N4 on C5 axial; Br9 on N8 equatorial	3.1
3	C1-C2-N4-C5 176°; C2-N4-C5-C6 -78°; N4 on C5 equatorial; Br9 on N8 axial	4.4
4	C1-C2-N4-C5 -179°; C2-N4-C5-C6 165°; N4 on C5 axial; Br9 on N8 axial	10.1
5	C1-C2-N4-C5 13°; C2-N4-C5-C6 86°; N4 on C5 equatorial; Br9 on N8 equatorial	12.3

CC(=O)NC1CCN(C(C)(C)C)CC1

conformer	shape	relative energy (kJ/mol)
1	C1-C2-N4-C5 -179°; C2-N4-C5-C6 -153°; C7-N8-C9-C10 -57°; N4 on C5 equatorial; C9 on N8 equatorial	0.0
2	C1-C2-N4-C5 178°; C2-N4-C5-C6 64°; C7-N8-C9-C10 -174°; N4 on C5 equatorial; C9 on N8 equatorial	9.7
3	C1-C2-N4-C5 12°; C2-N4-C5-C6 -152°; C7-N8-C9-C10 63°; N4 on C5 equatorial; C9 on N8 equatorial	10.2
4	C1-C2-N4-C5 -178°; C2-N4-C5-C6 77°; C7-N8-C9-C10 -48°	22.1

CC(=O)NC1CCN(C(F)(F)F)CC1

conformer	shape	relative energy (kJ/mol)
1	C1-C2-N4-C5 176°; C2-N4-C5-C6 159°; C7-N8-C9-F10 -64°; N4 on C5 equatorial; C9 on N8 equatorial	0.0
2	C1-C2-N4-C5 -174°; C2-N4-C5-C6 -158°; C7-N8-C9-F10 53°; N4 on C5 equatorial; C9 on N8 axial	6.3
3	C1-C2-N4-C5 -179°; C2-N4-C5-C6 -63°; C7-N8-C9-F10 55°; N4 on C5 equatorial; C9 on N8 equatorial	8.4
4	C1-C2-N4-C5 -12°; C2-N4-C5-C6 151°; C7-N8-C9-F10 176°; N4 on C5 equatorial; C9 on N8 equatorial	12.8
5	C1-C2-N4-C5 178°; C2-N4-C5-C6 63°; C7-N8-C9-F10 -68°; N4 on C5 equatorial; C9 on N8 axial	17.3

CC(=O)NC1CCN(C(N)=O)CC1

conformer	shape	relative energy (kJ/mol)
1	C1-C2-N4-C5 -177°; C2-N4-C5-C6 -159°; C7-N8-C9-N10 -172°; N8-C9-N10-H23 -166°	0.0
2	C1-C2-N4-C5 175°; C2-N4-C5-C6 153°; C7-N8-C9-N10 -28°; N8-C9-N10-H23 -166°	2.3
3	C1-C2-N4-C5 178°; C2-N4-C5-C6 160°; C7-N8-C9-N10 -173°; N8-C9-N10-H23 -33°	3.6
4	C1-C2-N4-C5 -177°; C2-N4-C5-C6 -63°; C7-N8-C9-N10 25°; N8-C9-N10-H23 167°	11.8
5	C1-C2-N4-C5 -11°; C2-N4-C5-C6 150°; C7-N8-C9-N10 172°; N8-C9-N10-H23 34°	14.3

CC(=O)NC1CCN(C=O)CC1

conformer	shape	relative energy (kJ/mol)
1	C1-C2-N4-C5 -178°; C2-N4-C5-C6 -160°; C7-N8-C9-O10 3°	0.0
2	C1-C2-N4-C5 179°; C2-N4-C5-C6 79°; C7-N8-C9-O10 176°	0.1
3	C1-C2-N4-C5 -177°; C2-N4-C5-C6 -63°; C7-N8-C9-O10 179°	9.3
4	C1-C2-N4-C5 -10°; C2-N4-C5-C6 149°; C7-N8-C9-O10 -2°	14.3
5	C1-C2-N4-C5 178°; C2-N4-C5-C6 58°; C7-N8-C9-O10 176°	22.2